Conformers of C1CNCC[C@@H](CCN2CC[C@@H]3CCCN[C@@H]32)C1, computed (gas phase, atoms numbered as in the SMILES, hydrogens last, ±0.4 kJ/mol)

conformer	shape	ΔE (kJ/mol)
1	C5-C6-C7-C8 -163°; C6-C7-C8-N9 179°; C7-C8-N9-C10 165°; C11 on C12 axial; N9 on C17 equatorial	0.0
2	C5-C6-C7-C8 73°; C6-C7-C8-N9 179°; C7-C8-N9-C10 64°; C11 on C12 axial; N9 on C17 equatorial	3.5
3	C5-C6-C7-C8 -64°; C6-C7-C8-N9 -63°; C7-C8-N9-C10 -54°; C11 on C12 axial; N9 on C17 equatorial	4.1
4	C5-C6-C7-C8 62°; C6-C7-C8-N9 67°; C7-C8-N9-C10 71°; C11 on C12 axial; N9 on C17 equatorial	4.9
5	C5-C6-C7-C8 70°; C6-C7-C8-N9 178°; C7-C8-N9-C10 -67°; C11 on C12 axial; N9 on C17 equatorial	7.3